Heats of reaction (computed, gas phase, 298.15 K, ±3 kJ/mol)

| reaction | reaction enthalpy (kJ/mol) |
| --- | --- |
| O=Cc1cccc(S)n1 + hydrogen cyanide, C#N = N#CC(O)c1cccc(S)n1 | -49 |
| O=Cc1cccc(S)n1 + chlorine, ClCl = O=Cc1cc(Cl)cc(S)n1 + hydrogen chloride, Cl | -119 |